Geometry (calculated, isolated molecules, Å, at the energy minimum):

20
C6H10N2O2
H -1.4295 3.1119 -1.2413
H -1.0776 0.0426 2.0657
H -2.3015 1.9759 0.6659
C -0.4660 -1.4827 0.7778
H -0.4351 -3.0023 -0.7059
H 1.8116 -0.3094 -0.9808
C -1.2419 2.2222 0.5644
N 2.2674 -1.1925 -0.8176
C 1.5286 -2.2662 -0.4548
C -0.5030 0.9529 0.1727
H -0.6493 -2.2164 1.5536
H 3.2618 -1.2415 -0.6942
C 0.0202 -2.0316 -0.5278
O 2.0002 -3.3263 -0.0928
H -0.0983 3.5452 -0.4485
O 0.2005 0.9231 -0.8245
H -0.2098 -1.3523 -1.3442
C -0.6877 -0.1949 1.0834
H -0.9074 2.4916 1.5702
N -1.0832 3.3507 -0.3214

Structure: NCC(=O)/C=C\CC(N)=O

23
C8H13NO
C 0.9305 0.8678 -0.3865
C -0.0745 1.8981 -0.7918
C 1.7527 -1.2117 0.6273
C -2.3679 0.7279 -1.0965
N 2.3616 -3.4037 1.7021
H 0.2738 2.8756 -0.4445
H 2.8244 -3.6984 0.8517
H 3.0774 -2.9253 2.2343
H -1.6024 1.6354 0.7611
C -1.4774 1.6500 -0.3138
H 0.5523 -2.9590 0.7623
H -1.9536 0.2856 -1.9911
C 1.3150 -2.4639 1.3695
H -0.0737 1.9645 -1.8853
H -2.3851 2.7567 -2.0039
H 0.8015 -2.1448 2.2806
H -3.0584 0.0982 -0.5568
C -2.6239 2.2108 -1.1029
H -0.3395 -0.5094 0.5875
O 2.9178 -1.0218 0.3410
H -3.4840 2.5766 -0.5645
H 1.9640 1.0482 -0.6645
C 0.6695 -0.2577 0.2847

Structure: NCC(=O)/C=C/CC1CC1

23
C8H13NO
C 0.8856 1.2417 -0.5383
C -0.3470 1.6101 -0.1582
C -3.0557 -0.9684 0.6241
H -2.6527 -1.2935 -1.5399
H 3.4513 -1.9323 -0.3129
H -0.7260 0.1469 1.3481
C -1.2660 0.9055 0.7882
O 1.1464 -0.8708 0.5509
H -1.6700 1.6363 1.4933
H -1.1990 -1.5252 -0.4580
H 3.1908 0.1300 -1.5147
H 3.5559 0.9765 -0.0379
C 1.6366 0.0550 -0.0677
C -2.4076 0.2526 0.0405
H -3.0591 0.9311 -0.4955
N 3.8779 -1.0832 0.0355
H -2.6616 -1.3375 1.5595
C 3.1165 0.0543 -0.4265
H -4.1202 -1.0911 0.4967
H 1.4193 1.8774 -1.2356
H 3.8019 -1.1479 1.0426
H -0.7403 2.5203 -0.6008
C -2.1770 -1.0878 -0.5933

Structure: NCC(=O)/C=C\CC1CC1

18
C6H9NO2
O -1.3413 -0.0580 -0.5111
C 2.5263 -0.3420 -2.4002
H 2.3591 -0.4838 -3.4819
N -3.1536 0.2424 1.5963
H 0.9268 0.2369 1.8619
H -3.4049 -0.5898 1.0777
C -1.7280 0.2455 1.8286
H 0.6593 -1.1119 -1.7592
C -0.8530 0.0832 0.5955
C 0.6055 0.1028 0.8363
C 1.5343 -0.0306 -0.1206
H -3.3959 1.0139 0.9882
C 1.2721 -0.2245 -1.5778
H 0.6670 0.5882 -1.9887
H 2.5794 -0.0000 0.1619
O 3.6481 -0.2913 -1.9582
H -1.4644 -0.5551 2.5253
H -1.4367 1.1741 2.3259

Structure: NCC(=O)/C=C\CC=O

17
C5H9NOS
H -1.2114 1.1257 1.3009
C 0.6651 0.1105 1.2113
H -0.1652 1.0531 -3.1391
C -0.0142 0.2092 -1.1841
H 1.3459 0.1912 -2.8377
C 0.9320 0.1123 -0.2430
S -0.5046 -1.2394 -3.4575
H -0.5264 -0.6537 3.5123
C 0.2763 0.1887 -2.6436
O 1.5878 0.0307 1.9991
N -0.9362 0.1934 3.1402
H 0.1430 -2.1721 -2.7505
H 1.9786 0.0292 -0.5129
H -1.3435 -0.6132 1.2658
C -0.7744 0.2096 1.7032
H -1.0599 0.2800 -0.9099
H -0.3929 0.9450 3.5454

Structure: NCC(=O)/C=C/CS

17
C5H9NOS
S -2.7078 0.5232 1.9387
H 0.2471 0.6298 -3.1893
C -0.0319 -0.0551 1.9202
H -1.5077 -1.3058 2.8062
C 1.4108 0.2506 -1.5836
H 2.2245 -0.4260 -1.3116
H 1.6735 0.7406 1.0109
H -1.5100 -1.3422 1.0326
H 1.8151 1.2596 -1.4627
H 0.6989 -0.9084 -3.0780
C 0.7038 0.2850 0.8511
C -1.3703 -0.7133 1.9044
N 1.0363 0.0383 -2.9619
O -0.8407 -0.1671 -0.8973
H 0.3692 0.1784 2.8995
C 0.3010 0.0860 -0.5570
H -2.5117 0.9264 0.6779

Structure: NCC(=O)/C=C\CS